Conformers of CP(C)[C@@H]1CCCC[C@H]1/N=N/c1cccnc1, calculated (gas phase, atoms numbered as in the SMILES, hydrogens last, ±0.1 kcal/mol):

conformer: shape, relative energy (kcal/mol)
1: C1-P2-C4-C5 -60°; C8-C9-N10-N11 -106°; N10-N11-C12-C13 4°; P2 on C4 equatorial; N10 on C9 equatorial, 0.00
2: C1-P2-C4-C5 -57°; C8-C9-N10-N11 -109°; N10-N11-C12-C13 165°; P2 on C4 equatorial; N10 on C9 equatorial, 0.54
3: C1-P2-C4-C5 53°; C8-C9-N10-N11 -106°; N10-N11-C12-C13 -153°; P2 on C4 equatorial; N10 on C9 equatorial, 1.23
4: C1-P2-C4-C5 -167°; C8-C9-N10-N11 -106°; N10-N11-C12-C13 175°; P2 on C4 equatorial; N10 on C9 equatorial, 1.24
5: C1-P2-C4-C5 -152°; C8-C9-N10-N11 10°; N10-N11-C12-C13 -162°; P2 on C4 equatorial; N10 on C9 equatorial, 1.93